# Calculated geometry and vibrations (gas phase, Å, at the energy minimum)

## CSc1ccc(C(C)(C)c2ncnnc2[N+](=O)[O-])c(C(C)C)c1, C16H20N4O2S

43
C16H20N4O2S
C -5.055 2.005 -0.985
S -4.455 0.969 0.353
C -2.721 0.956 0.076
C -2.065 1.737 -0.869
C -0.685 1.641 -0.994
C 0.085 0.787 -0.205
C 1.605 0.752 -0.387
C 2.099 1.615 -1.565
C 2.301 1.304 0.866
C 2.077 -0.659 -0.694
N 3.218 -1.078 -0.165
C 3.609 -2.322 -0.459
N 2.968 -3.206 -1.212
N 1.829 -2.801 -1.771
C 1.418 -1.578 -1.534
N 0.181 -1.259 -2.271
O 0.297 -0.464 -3.192
O -0.834 -1.833 -1.934
C -0.581 -0.008 0.755
C 0.107 -0.994 1.686
C -0.026 -0.546 3.143
C -0.433 -2.415 1.512
C -1.964 0.098 0.871
H -6.139 1.987 -0.906
H -4.762 1.599 -1.951
H -4.710 3.031 -0.883
H -2.605 2.413 -1.514
H -0.210 2.248 -1.749
H 3.181 1.507 -1.642
H 1.882 2.664 -1.368
H 1.652 1.326 -2.512
H 1.919 2.308 1.043
H 3.377 1.355 0.717
H 2.112 0.706 1.752
H 4.542 -2.660 -0.032
H 1.169 -1.027 1.455
H 0.364 0.461 3.287
H -1.072 -0.544 3.450
H 0.516 -1.226 3.801
H -1.480 -2.476 1.809
H -0.365 -2.748 0.478
H 0.130 -3.107 2.140
H -2.479 -0.518 1.598

Harmonic vibrations (cm^-1): 29, 44, 47, 57, 83, 89, 103, 124, 126, 139, 170, 173, 196, 212, 228, 230, 245, 253, 257, 269, 282, 306, 315, 336, 345, 360, 376, 387, 404, 428, 470, 490, 516, 553, 579, 598, 609, 634, 656, 692, 738, 745, 751, 769, 812, 827, 834, 853, 890, 902, 923, 939, 952, 964, 968, 976, 977, 979, 991, 1033, 1060, 1079, 1089, 1120, 1135, 1143, 1150, 1162, 1172, 1202, 1218, 1235, 1265, 1291, 1302, 1319, 1327, 1354, 1357, 1376, 1400, 1405, 1410, 1423, 1426, 1433, 1444, 1477, 1490, 1492, 1495, 1495, 1500, 1508, 1512, 1514, 1525, 1528, 1544, 1578, 1596, 1613, 1645, 3032, 3037, 3045, 3046, 3056, 3097, 3108, 3113, 3118, 3120, 3126, 3134, 3137, 3149, 3154, 3159, 3170, 3206, 3210, 3222
Zero-point energy: 906 kJ/mol
Entropy at 298.15 K (vibrations below 60 cm^-1 counted as 60): 652.2 J/(mol K)
Rotational constants (GHz): 0.422, 0.178, 0.169

## N#CC[C@@H](CF)CC=O, C6H8FNO

17
C6H8FNO
N -0.092 -2.388 1.820
C -0.244 -1.254 1.651
C -0.408 0.169 1.355
C 0.256 0.543 0.022
C 1.759 0.378 0.102
F 2.262 1.172 1.121
C -0.281 -0.276 -1.143
C -1.713 0.027 -1.492
O -2.376 0.882 -0.956
H 0.040 0.747 2.162
H -1.470 0.401 1.319
H 0.034 1.596 -0.156
H 2.234 0.692 -0.827
H 2.035 -0.655 0.321
H 0.306 -0.096 -2.049
H -0.202 -1.350 -0.948
H -2.141 -0.587 -2.302

Harmonic vibrations (cm^-1): 47, 78, 127, 152, 163, 186, 256, 320, 373, 399, 469, 602, 701, 737, 840, 888, 937, 940, 999, 1065, 1099, 1122, 1165, 1221, 1252, 1281, 1294, 1347, 1388, 1405, 1422, 1438, 1461, 1486, 1522, 1780, 2294, 2949, 3022, 3051, 3058, 3078, 3087, 3111, 3137
Zero-point energy: 351 kJ/mol
Entropy at 298.15 K (vibrations below 60 cm^-1 counted as 60): 404.5 J/(mol K)
Rotational constants (GHz): 1.895, 1.220, 0.901